Conformers (computed, gas phase, atoms numbered as in the SMILES, hydrogens last, machine-learned potential, ±0.4 kJ/mol)

FC(F)[C@@H]1N[C@H]1[C@@H]1CO1

conformer: shape, relative energy (kJ/mol)
- 1: F1-C2-C4-N5 152°; N5-C6-C7-C8 115°, 0.00
- 2: F1-C2-C4-N5 36°; N5-C6-C7-C8 -125°, 5.46
- 3: F1-C2-C4-N5 157°; N5-C6-C7-C8 -120°, 8.58
- 4: F1-C2-C4-N5 -76°; N5-C6-C7-C8 116°, 8.89

FC(F)[C@@H]1N[C@H]1[C@H]1CO1

- 1: F1-C2-C4-N5 152°; N5-C6-C7-C8 -45°, 0.00
- 2: F1-C2-C4-N5 -77°; N5-C6-C7-C8 -44°, 7.43
- 3: F1-C2-C4-N5 35°; N5-C6-C7-C8 51°, 12.25
- 4: F1-C2-C4-N5 153°; N5-C6-C7-C8 64°, 15.78
- 5: F1-C2-C4-N5 155°; N5-C6-C7-C8 130°, 17.89

FC(F)[C@@H]1N[C@@H]1F

- 1: F1-C2-C4-N5 158°, 0.00
- 2: F1-C2-C4-N5 167°, 9.21
- 3: F1-C2-C4-N5 -111°, 13.11
- 4: F1-C2-C4-N5 23°, 17.28